## Geometry and vibrations, calculated (isolated molecules, Å, at the energy minimum)

### C#C/C(=C\c1nnc(Br)s1)[C@@H]1COC[C@@H](Cl)C1, C11H10BrClN2OS

27
C#C/C(=C\c1nnc(Br)s1)[C@@H]1COC[C@@H](Cl)C1
H 0.051 1.168 2.142
C -1.135 0.437 -2.683
N -1.673 -0.368 -3.570
C 0.228 3.152 -0.330
H -0.035 -2.149 0.365
H -0.018 -2.577 2.677
H 0.141 -0.569 3.993
N -2.297 0.287 -4.591
H -0.443 -1.210 -1.567
Cl 2.312 0.137 3.511
H -0.937 -0.265 1.849
C 0.170 1.951 -0.453
S -1.362 2.116 -3.053
C 0.092 0.100 1.939
C -0.445 -0.129 -1.543
H 0.270 4.210 -0.247
C 0.958 -1.686 0.442
H 1.526 -1.928 -0.454
C -2.210 1.572 -4.447
H 1.839 0.228 0.712
C 0.970 -2.098 2.741
H 1.556 -2.599 3.507
C 0.749 -0.638 3.094
C 0.149 0.526 -0.525
O 1.663 -2.259 1.526
Br -2.948 2.773 -5.661
C 0.829 -0.180 0.625

Frequencies (harmonic, cm-1): 26, 31, 49, 62, 92, 115, 118, 143, 160, 212, 236, 275, 292, 317, 346, 366, 382, 407, 441, 468, 499, 561, 599, 617, 634, 640, 651, 666, 669, 708, 764, 791, 880, 885, 893, 911, 942, 963, 1000, 1056, 1084, 1095, 1124, 1141, 1153, 1187, 1231, 1250, 1275, 1296, 1315, 1322, 1343, 1354, 1358, 1379, 1408, 1419, 1430, 1453, 1483, 1492, 1511, 1663, 2149, 2972, 2975, 3022, 3048, 3100, 3108, 3110, 3130, 3203, 3454
Zero-point energy: 5.264 eV
Entropy at 298.15 K (vibrations below 60 cm^-1 counted as 60): 550.2 J/(mol K)
Rotational constants (GHz): 1.051, 0.097, 0.090

### C#C/C(=C\c1nnc(Br)s1)[C@@H]1COC[C@H](Cl)C1, C11H10BrClN2OS

27
C#C/C(=C\c1nnc(Br)s1)[C@@H]1COC[C@H](Cl)C1
H 1.611 -1.869 -0.095
H -1.658 -0.735 3.199
C -1.927 -0.697 -0.075
C 2.631 -0.722 -1.551
N 4.536 -1.321 -2.563
N 3.563 -1.641 -1.663
O -2.927 -1.062 0.856
C 0.322 1.135 -1.044
C -0.717 0.538 1.728
C 1.535 -0.931 -0.629
Br 5.442 0.585 -4.378
C -0.575 -0.507 0.615
H -0.007 3.147 -2.043
H -2.211 0.229 -0.591
Cl -2.173 1.458 3.828
H -0.289 -1.465 1.054
H 0.206 0.617 2.303
H -3.414 0.898 1.321
C 0.134 2.206 -1.570
C 0.488 -0.118 -0.382
C 4.312 -0.166 -3.106
C -1.878 0.165 2.629
C -3.141 -0.044 1.813
H -1.875 -1.502 -0.805
S 2.893 0.650 -2.579
H -3.964 -0.366 2.444
H -0.917 1.516 1.284

Frequencies (harmonic, cm-1): 21, 32, 49, 63, 94, 103, 136, 153, 172, 203, 217, 251, 295, 317, 328, 358, 368, 402, 422, 440, 470, 535, 564, 625, 634, 637, 662, 664, 671, 731, 790, 801, 873, 880, 897, 924, 953, 972, 999, 1056, 1097, 1113, 1140, 1150, 1160, 1190, 1208, 1234, 1283, 1289, 1312, 1320, 1332, 1352, 1368, 1384, 1398, 1415, 1422, 1456, 1494, 1500, 1513, 1661, 2147, 2997, 3002, 3044, 3056, 3094, 3109, 3114, 3132, 3184, 3452
Zero-point energy: 5.262 eV
Entropy at 298.15 K (vibrations below 60 cm^-1 counted as 60): 552.4 J/(mol K)
Rotational constants (GHz): 0.981, 0.091, 0.089

### NN[C@@H]1[C@@H](C(F)F)CC[C@]1(O)SCC1CC1, C10H18F2N2OS

34
NN[C@@H]1[C@@H](C(F)F)CC[C@]1(O)SCC1CC1
H 1.602 1.178 0.653
C 0.757 0.654 2.577
C -0.541 1.464 2.417
C 1.006 -1.576 -3.143
H 1.985 -0.921 -1.348
H -0.309 2.527 2.372
F -2.602 2.030 3.411
H 1.841 -0.535 1.079
N -0.204 2.979 -0.042
H -0.463 3.945 -0.181
H 1.305 -0.761 -3.788
H -1.877 1.987 -0.608
H 1.652 -3.670 -2.811
C -0.182 -0.002 0.493
C -1.487 1.265 3.569
H 1.526 1.216 3.102
C 1.004 -1.265 -1.675
H -0.736 -2.924 -2.976
C 1.402 -2.957 -3.583
H 0.226 2.632 -0.894
C -1.156 1.076 1.057
H 0.562 -0.266 3.127
C 1.159 0.312 1.141
N -1.401 2.257 0.246
F -1.916 -0.028 3.634
H 0.731 -2.147 -1.096
H -0.434 -2.318 -4.667
H -1.452 -1.451 0.739
H -1.046 1.511 4.535
S -0.220 0.028 -1.327
O -0.538 -1.281 0.983
H -2.133 0.604 1.186
C -0.032 -2.513 -3.685
H 1.971 -3.054 -4.495

Frequencies (harmonic, cm-1): 24, 36, 53, 72, 78, 104, 137, 154, 167, 196, 215, 246, 269, 294, 336, 346, 357, 370, 392, 405, 410, 467, 490, 546, 591, 630, 708, 755, 774, 784, 793, 815, 846, 866, 891, 895, 952, 961, 975, 989, 997, 1017, 1020, 1035, 1050, 1077, 1080, 1100, 1115, 1128, 1141, 1150, 1180, 1194, 1202, 1219, 1224, 1235, 1251, 1274, 1282, 1308, 1320, 1326, 1328, 1362, 1384, 1396, 1413, 1416, 1425, 1474, 1481, 1491, 1500, 1507, 1518, 1667, 3052, 3060, 3068, 3078, 3084, 3096, 3109, 3120, 3139, 3144, 3148, 3166, 3231, 3244, 3451, 3479, 3580, 3807
Zero-point energy: 7.795 eV
Entropy at 298.15 K (vibrations below 60 cm^-1 counted as 60): 550.3 J/(mol K)
Rotational constants (GHz): 1.004, 0.237, 0.221